Vibrations of C[C@@H](C[C@@H]1OCCC[C@H]1OC(F)(F)F)C[Si](C)(C)C, C13H25F3O2Si (computed, gas phase, harmonic)

Harmonic vibrations (cm^-1): 15, 32, 35, 49, 60, 81, 88, 108, 114, 139, 147, 162, 171, 173, 198, 210, 214, 216, 234, 242, 262, 303, 335, 350, 375, 385, 403, 433, 462, 480, 503, 533, 591, 613, 632, 665, 675, 680, 683, 696, 704, 713, 774, 802, 822, 856, 862, 869, 874, 883, 890, 896, 940, 967, 972, 979, 1042, 1065, 1078, 1089, 1103, 1136, 1149, 1168, 1176, 1180, 1199, 1218, 1245, 1253, 1266, 1282, 1287, 1291, 1297, 1314, 1323, 1328, 1343, 1354, 1366, 1382, 1386, 1390, 1410, 1414, 1420, 1431, 1451, 1457, 1460, 1461, 1471, 1472, 1477, 1481, 1487, 1500, 1501, 1511, 1512, 2981, 2987, 2993, 3023, 3023, 3024, 3025, 3033, 3036, 3040, 3045, 3052, 3069, 3085, 3095, 3098, 3102, 3104, 3106, 3106, 3107, 3108, 3108, 3112, 3117
Zero-point energy: 974 kJ/mol
Entropy at 298.15 K (vibrations below 60 cm^-1 counted as 60): 658.9 J/(mol K)
Rotational constants (GHz): 0.416, 0.206, 0.165